Calculated conformers (gas phase, atoms numbered as in the SMILES, hydrogens last, ±0.4 kJ/mol)

CC(=O)[C@H](CC[C@H]1CC[C@@H](F)CO1)c1ncnc(OC(F)(F)F)n1:

conformer	shape	energy above the lowest (kJ/mol)
1	C1-C2-C4-C5 166°; C2-C4-C5-C6 142°; C4-C5-C6-C7 67°; C5-C6-C7-C8 -89°; C2-C4-C14-N15 -101°; C6 on C7 equatorial; F11 on C10 axial	0.0
2	C1-C2-C4-C5 38°; C2-C4-C5-C6 96°; C4-C5-C6-C7 -79°; C5-C6-C7-C8 -72°; C2-C4-C14-N15 76°; C6 on C7 equatorial; F11 on C10 axial	5.7
3	C1-C2-C4-C5 -85°; C2-C4-C5-C6 174°; C4-C5-C6-C7 -52°; C5-C6-C7-C8 -169°; C2-C4-C14-N15 -78°	9.5
4	C1-C2-C4-C5 -178°; C2-C4-C5-C6 71°; C4-C5-C6-C7 178°; C5-C6-C7-C8 -178°; C2-C4-C14-N15 51°	15.1
5	C1-C2-C4-C5 169°; C2-C4-C5-C6 174°; C4-C5-C6-C7 179°; C5-C6-C7-C8 175°; C2-C4-C14-N15 58°	15.2

CC(=O)[C@H](CC[C@@H]1CC[C@H](F)CO1)c1ncnc(OC(F)(F)F)n1:

conformer	shape	energy above the lowest (kJ/mol)
1	C1-C2-C4-C5 -146°; C2-C4-C5-C6 61°; C4-C5-C6-C7 58°; C5-C6-C7-C8 48°; C2-C4-C14-N15 -71°; C6 on C7 equatorial; F11 on C10 axial	0.0
2	C1-C2-C4-C5 -83°; C2-C4-C5-C6 170°; C4-C5-C6-C7 178°; C5-C6-C7-C8 -179°; C2-C4-C14-N15 -75°; C6 on C7 equatorial; F11 on C10 axial	2.4
3	C1-C2-C4-C5 177°; C2-C4-C5-C6 -71°; C4-C5-C6-C7 175°; C5-C6-C7-C8 -178°; C2-C4-C14-N15 -149°; C6 on C7 equatorial; F11 on C10 axial	5.1
4	C1-C2-C4-C5 96°; C2-C4-C5-C6 177°; C4-C5-C6-C7 -54°; C5-C6-C7-C8 -59°; C2-C4-C14-N15 -104°; C6 on C7 equatorial; F11 on C10 axial	7.0
5	C1-C2-C4-C5 179°; C2-C4-C5-C6 72°; C4-C5-C6-C7 174°; C5-C6-C7-C8 -179°; C2-C4-C14-N15 53°; C6 on C7 equatorial; F11 on C10 axial	10.1